## Vibrations (computed, isolated molecules, harmonic)

### C=C[C@H](C)CCCO, C7H14O

Vibrational wavenumbers, cm⁻¹: 47, 74, 92, 194, 204, 234, 260, 293, 322, 325, 413, 494, 536, 699, 745, 839, 873, 931, 935, 964, 994, 1024, 1043, 1051, 1099, 1120, 1156, 1174, 1230, 1250, 1275, 1314, 1320, 1339, 1352, 1389, 1401, 1409, 1455, 1462, 1480, 1490, 1504, 1508, 1534, 1691, 3012, 3022, 3029, 3038, 3040, 3053, 3081, 3094, 3104, 3117, 3121, 3139, 3230, 3861
Zero-point energy: 125.1 kcal/mol
Entropy at 298.15 K (vibrations below 60 cm^-1 counted as 60): 407.1 J/(mol K)
Rotational constants (GHz): 2.650, 1.272, 1.060

### CC(C)(C)c1cc(S)ccn1, C9H13NS

Vibrational wavenumbers, cm⁻¹: 40, 120, 160, 171, 190, 232, 263, 280, 306, 328, 341, 345, 379, 412, 461, 483, 548, 621, 709, 772, 785, 832, 882, 892, 942, 950, 958, 965, 983, 1007, 1050, 1053, 1122, 1142, 1185, 1243, 1246, 1270, 1314, 1331, 1393, 1398, 1420, 1429, 1483, 1494, 1498, 1503, 1508, 1513, 1532, 1596, 1624, 2715, 3028, 3029, 3033, 3100, 3103, 3107, 3111, 3132, 3135, 3168, 3200, 3210
Zero-point energy: 125.5 kcal/mol
Entropy at 298.15 K (vibrations below 60 cm^-1 counted as 60): 434.3 J/(mol K)
Rotational constants (GHz): 1.777, 0.593, 0.492

### CSc1cc(Cc2ccccc2)[nH]n1, C11H12N2S

Vibrational wavenumbers, cm⁻¹: 13, 21, 46, 60, 144, 152, 182, 232, 244, 312, 334, 407, 410, 461, 500, 509, 600, 628, 661, 683, 707, 716, 743, 781, 790, 834, 862, 930, 943, 975, 984, 990, 998, 1008, 1019, 1041, 1050, 1100, 1122, 1168, 1174, 1199, 1200, 1231, 1286, 1312, 1336, 1358, 1364, 1408, 1422, 1466, 1482, 1486, 1489, 1508, 1534, 1598, 1633, 1654, 3046, 3060, 3092, 3158, 3159, 3172, 3174, 3188, 3198, 3209, 3265, 3666
Zero-point energy: 131.4 kcal/mol
Entropy at 298.15 K (vibrations below 60 cm^-1 counted as 60): 479.3 J/(mol K)
Rotational constants (GHz): 1.862, 0.256, 0.246

### CC(=O)N[C@H](C)O[C@]1(C#Cc2nccnn2)CSC[C@@H]1S(N)(=O)=O, C13H17N5O4S2

Vibrational wavenumbers, cm⁻¹: 24, 28, 35, 48, 57, 58, 72, 85, 96, 108, 109, 124, 143, 173, 194, 209, 236, 248, 255, 268, 273, 286, 304, 322, 349, 373, 391, 418, 434, 458, 482, 492, 512, 525, 532, 560, 575, 586, 593, 621, 627, 648, 689, 694, 709, 746, 774, 800, 814, 853, 879, 897, 905, 915, 937, 954, 991, 1003, 1021, 1023, 1045, 1057, 1061, 1070, 1083, 1094, 1104, 1118, 1132, 1165, 1168, 1173, 1189, 1200, 1212, 1259, 1271, 1284, 1310, 1322, 1342, 1372, 1381, 1387, 1393, 1409, 1425, 1449, 1480, 1485, 1490, 1495, 1496, 1502, 1557, 1569, 1572, 1586, 1739, 2313, 3048, 3048, 3075, 3090, 3095, 3104, 3129, 3135, 3144, 3147, 3151, 3160, 3184, 3211, 3540, 3579, 3666
Zero-point energy: 195.6 kcal/mol
Entropy at 298.15 K (vibrations below 60 cm^-1 counted as 60): 690.9 J/(mol K)
Rotational constants (GHz): 0.354, 0.148, 0.129

### CC(=O)N[C@H](C)O[C@@]1(C#Cc2nccnn2)CSC[C@H]1S(N)(=O)=O, C13H17N5O4S2

Vibrational wavenumbers, cm⁻¹: 30, 35, 41, 59, 74, 78, 100, 108, 115, 118, 122, 130, 137, 172, 178, 200, 218, 231, 243, 255, 276, 299, 314, 350, 360, 378, 408, 441, 457, 482, 500, 513, 527, 534, 540, 559, 573, 582, 618, 629, 640, 643, 654, 688, 730, 751, 762, 817, 834, 850, 881, 898, 910, 922, 941, 972, 999, 1006, 1021, 1029, 1040, 1061, 1064, 1072, 1083, 1100, 1105, 1112, 1130, 1163, 1168, 1176, 1184, 1197, 1210, 1249, 1278, 1286, 1310, 1322, 1337, 1363, 1376, 1394, 1408, 1419, 1424, 1450, 1479, 1480, 1489, 1494, 1497, 1501, 1556, 1568, 1585, 1624, 1727, 2302, 3048, 3049, 3067, 3080, 3093, 3129, 3130, 3146, 3153, 3157, 3158, 3184, 3195, 3214, 3404, 3584, 3633
Zero-point energy: 196.1 kcal/mol
Entropy at 298.15 K (vibrations below 60 cm^-1 counted as 60): 678.1 J/(mol K)
Rotational constants (GHz): 0.311, 0.160, 0.145

### CC(=O)N[C@H](C)O[C@@]1(C#Cc2nccnn2)CSC[C@@H]1S(N)(=O)=O, C13H17N5O4S2

Vibrational wavenumbers, cm⁻¹: 28, 36, 46, 64, 71, 88, 98, 109, 114, 124, 132, 140, 151, 177, 188, 209, 220, 226, 250, 256, 266, 272, 311, 330, 376, 376, 394, 424, 438, 449, 481, 496, 518, 538, 551, 565, 572, 604, 626, 636, 648, 680, 692, 709, 731, 739, 762, 817, 821, 864, 881, 885, 921, 923, 935, 947, 986, 1007, 1028, 1032, 1057, 1061, 1066, 1071, 1084, 1088, 1108, 1132, 1139, 1158, 1165, 1168, 1191, 1193, 1221, 1246, 1275, 1302, 1315, 1322, 1344, 1367, 1377, 1389, 1406, 1419, 1430, 1456, 1484, 1490, 1495, 1499, 1502, 1508, 1570, 1573, 1582, 1604, 1728, 2301, 3052, 3054, 3073, 3082, 3094, 3111, 3135, 3137, 3143, 3144, 3159, 3161, 3185, 3215, 3381, 3539, 3618
Zero-point energy: 196.0 kcal/mol
Entropy at 298.15 K (vibrations below 60 cm^-1 counted as 60): 675.2 J/(mol K)
Rotational constants (GHz): 0.273, 0.178, 0.152